**Conformers of C#C[C@@]12[C@@H](CN[C@@H]1SCc1ccncn1)COCN2C(C)C, calculated (gas phase, atoms numbered as in the SMILES, hydrogens last, ±0.004 eV)**

{"conformer": "1", "shape": "N6-C7-S8-C9 70°; C7-S8-C9-C10 76°; S8-C9-C10-C11 83°; C18-N19-C20-C21 48°; C2 on C3 equatorial; C7 on C3 axial; C5 on C4 equatorial; C20 on N19 equatorial", "relative_energy_ev": 0.000}
{"conformer": "2", "shape": "N6-C7-S8-C9 54°; C7-S8-C9-C10 65°; S8-C9-C10-C11 81°; C18-N19-C20-C21 -53°", "relative_energy_ev": 0.044}
{"conformer": "3", "shape": "N6-C7-S8-C9 58°; C7-S8-C9-C10 -111°; S8-C9-C10-C11 86°; C18-N19-C20-C21 43°", "relative_energy_ev": 0.064}
{"conformer": "4", "shape": "N6-C7-S8-C9 -49°; C7-S8-C9-C10 166°; S8-C9-C10-C11 98°; C18-N19-C20-C21 85°", "relative_energy_ev": 0.092}
{"conformer": "5", "shape": "N6-C7-S8-C9 51°; C7-S8-C9-C10 -102°; S8-C9-C10-C11 104°; C18-N19-C20-C21 -175°", "relative_energy_ev": 0.095}